Deprotonation enthalpies of COC(=N)CC(C)=O (calculated, gas phase, 298.15 K, ±0.5 kcal/mol)

ion formed,atom,deprotonation enthalpy (kcal/mol)
COC(=N)[CH-]C(C)=O,C,344.0
[CH2-]C(=O)CC(=N)OC,C,357.1